Computed conformers (gas phase, atoms numbered as in the SMILES, hydrogens last, from a machine-learned potential, ±0.004 eV)

**CC(=O)[C@@]12NCC[C@@H]1CC[C@H](C(F)(F)F)[C@@H]2/N=N/c1ccccc1**

conformer: shape, energy above the lowest (eV)
1: C1-C2-C4-N5 35°; C10-C11-C12-F13 -177°; C11-C16-N17-N18 128°; N17-N18-C19-C20 9°; C2 on C4 axial; N5 on C4 equatorial; C7 on C8 axial; C12 on C11 equatorial; N17 on C16 axial, 0.000
2: C1-C2-C4-N5 171°; C10-C11-C12-F13 -176°; C11-C16-N17-N18 116°; N17-N18-C19-C20 164°; C2 on C4 axial; N5 on C4 equatorial; C7 on C8 axial; C12 on C11 equatorial; N17 on C16 axial; hydrogen bond N5-H···O3 2.04 Å, 0.079
3: C1-C2-C4-N5 174°; C10-C11-C12-F13 70°; C11-C16-N17-N18 95°; N17-N18-C19-C20 15°; C2 on C4 equatorial; N5 on C4 axial; C7 on C8 equatorial; C12 on C11 axial; N17 on C16 equatorial, 0.109
4: C1-C2-C4-N5 24°; C10-C11-C12-F13 49°; C11-C16-N17-N18 109°; N17-N18-C19-C20 -168°, 0.143

**COc1ccc(CC(=O)/C=C/c2cccs2)cc1**

1: C1-O2-C3-C4 179°; C5-C6-C7-C8 -63°; C6-C7-C8-O9 115°; C7-C8-C10-C11 179°; C10-C11-C12-C13 179°, 0.000
2: C1-O2-C3-C4 180°; C5-C6-C7-C8 116°; C6-C7-C8-O9 114°; C7-C8-C10-C11 -177°; C10-C11-C12-C13 -180°, 0.001
3: C1-O2-C3-C4 -180°; C5-C6-C7-C8 111°; C6-C7-C8-O9 117°; C7-C8-C10-C11 179°; C10-C11-C12-C13 179°, 0.001
4: C1-O2-C3-C4 -179°; C5-C6-C7-C8 -62°; C6-C7-C8-O9 126°; C7-C8-C10-C11 -175°; C10-C11-C12-C13 -178°, 0.004
5: C1-O2-C3-C4 0°; C5-C6-C7-C8 48°; C6-C7-C8-O9 -106°; C7-C8-C10-C11 -2°; C10-C11-C12-C13 178°, 0.016